Geometry (calculated, isolated molecules, Å, at the energy minimum)

17
C4H7BO5
O -1.4647 0.7874 -1.6317
O -3.5281 1.0765 -0.7909
H 2.2410 1.3303 0.8689
H 0.6830 -1.7864 -0.2425
H -1.8800 1.2472 -2.3732
B 2.3205 -0.8022 0.0238
C -1.9128 -0.0391 0.5615
H -2.1423 0.6023 1.4146
C -2.4025 0.6718 -0.6844
H -0.1343 1.5183 1.1807
O 1.6274 -1.9082 -0.3700
H -2.4928 -0.9531 0.6631
H 3.9958 -1.6277 -0.4642
O -0.5554 -0.4038 0.5436
C 1.6393 0.4728 0.6002
O 3.6783 -0.8016 -0.0938
C 0.3274 0.6154 0.7945
SMILES: O=C(O)CO/C=C\B(O)O

28
C11H14O2Si
C 2.4194 1.0187 -1.2037
H -3.3593 -3.1602 0.0361
C 1.8399 0.3969 0.0616
H -2.1328 -0.4830 -2.2500
H 0.2354 2.7045 -0.4366
C -1.4598 -0.7731 -1.4534
C -0.8976 -2.2119 0.3704
H -1.1264 -3.0537 1.0112
Si 0.2361 1.4925 2.2587
O 3.0690 0.4854 -2.0529
C 0.6031 -0.4153 -0.2441
H -2.9181 -3.3706 -1.6554
C -0.2805 -0.0641 -1.2647
H 1.5740 3.6989 0.1742
C 1.5670 1.6370 0.9373
H 0.5518 0.3777 3.1714
H -1.0912 1.2896 1.6499
H 2.5940 -0.2528 0.5012
C 0.2838 -1.5053 0.5631
C 1.2822 2.6967 -0.1261
H 0.9632 -1.8021 1.3521
C -3.0558 -2.6315 -0.8654
H -3.8694 -1.9740 -1.1672
H 2.5037 1.9070 1.4339
H 0.2244 2.7546 3.0276
O 2.0819 2.3323 -1.2642
C -1.7909 -1.8541 -0.6369
H -0.0471 0.7599 -1.9282
SMILES: Cc1ccc([C@H]2C(=O)OC[C@H]2[SiH3])cc1

12
C2H5NO3Si
H -0.2049 -2.1135 1.7817
H 0.0454 -1.6854 -1.3166
H -0.1729 1.5211 -1.5104
C -0.6764 -1.1939 1.3899
O -1.1774 -0.3995 2.1627
C -0.0147 0.9906 -0.5768
N 1.4547 0.9378 -0.3393
O 1.8618 -0.0140 0.3241
O 2.1537 1.8197 -0.7969
Si -0.7164 -0.7561 -0.4672
H -0.4256 1.5864 0.2397
H -2.1274 -0.6933 -0.8908
SMILES: O=C[SiH2]C[N+](=O)[O-]

28
C8H15N5
H -0.1365 2.1860 -1.1466
N 3.7652 0.8715 -0.2468
N 3.6685 -1.0206 0.9213
N 4.3827 -0.2302 0.1486
N 2.5095 -0.4263 1.0526
H -2.6011 0.1731 2.0553
N -1.9265 0.6750 0.1503
H -1.8859 -1.7809 -1.2490
H -2.7292 -2.1042 1.6097
C 0.0482 0.0443 -1.2022
H -3.7303 -1.8569 0.1904
C 2.5807 0.7258 0.3378
C 0.6573 1.4407 -1.1027
C -2.8944 -0.0030 1.0202
H -0.9610 -2.5068 0.0644
H 5.3307 -0.4467 -0.1063
H 1.3133 1.6094 -1.9588
H -2.3652 0.8378 -0.7517
H -0.2828 -0.3511 0.8795
C -0.8645 -0.3174 -0.0468
C 1.4536 1.6823 0.1833
H 0.8381 -0.7079 -1.2664
H 1.8555 2.6942 0.1740
H -3.8856 0.4235 0.8818
C -2.8291 -1.5176 0.6980
C -1.5895 -1.6591 -0.2045
H -0.5217 -0.0255 -2.1344
H 0.7998 1.5907 1.0489
SMILES: C1CN[C@H](CCCc2nn[nH]n2)C1

14
C4H3F3N2OS
S -2.6768 -0.1919 -0.6430
F 1.6897 0.1161 -1.9650
C 0.7654 1.0599 -1.7627
C 0.5029 -1.0024 2.1341
N -1.6335 0.5382 -1.6561
N -1.6330 -0.6052 0.5470
H 0.1220 -2.0081 1.9725
O 0.6641 -0.3281 0.8821
C -0.4486 -0.1799 0.1741
H -0.1866 -0.4527 2.7702
F 1.3216 2.0028 -0.9963
F 0.4695 1.6034 -2.9337
C -0.4490 0.4798 -1.0972
H 1.4923 -1.0319 2.5741
SMILES: COc1nsnc1C(F)(F)F